# Proton affinities, calculated (isolated molecules, 298.15 K, ±2 kJ/mol)

## C#Cc1ccnc(N)c1

ion formed           atom  proton affinity (kJ/mol)
C#Cc1cc[nH+]c(N)c1   N     945
C#Cc1ccnc([NH3+])c1  N     867

## C#Cc1ccnc(S)c1

ion formed           atom  proton affinity (kJ/mol)
C#Cc1cc[nH+]c(S)c1   N     920
C#Cc1ccnc([SH2+])c1  S     779

## C=Cc1cc(C)ccn1

ion formed          atom  proton affinity (kJ/mol)
C=Cc1cc(C)cc[nH+]1  N     958

## C=Cc1cc(S)ccn1

ion formed          atom  proton affinity (kJ/mol)
C=Cc1cc(S)cc[nH+]1  N     950

## C=Cc1ccnc(F)c1

ion formed          atom  proton affinity (kJ/mol)
C=Cc1cc[nH+]c(F)c1  N     904

## C=Cc1ccnc(S)c1

ion formed           atom  proton affinity (kJ/mol)
C=Cc1cc[nH+]c(S)c1   N     936
C=Cc1ccnc([SH2+])c1  S     790

## CC(C)c1ccncc1

ion formed         atom  proton affinity (kJ/mol)
CC(C)c1cc[nH+]cc1  N     954

## CCc1cc(C)ccn1

ion formed         atom  proton affinity (kJ/mol)
CCc1cc(C)cc[nH+]1  N     967